A distorted molecule, calculated positions (Å) and forces (eV/Å, ±0.009). Atoms in the order of the SMILES, hydrogens last

## C=CC/C=C/C=C\C=C\[N+](=O)[O-]

Energy above the relaxed shape: 1.211 eV

atom x y z Fx Fy Fz
C1 1.937 2.633 1.617 -0.798 0.486 -5.059
C2 1.139 2.762 0.476 1.412 -0.697 4.949
C3 1.496 2.611 -0.900 1.260 0.728 -1.077
C4 0.949 1.434 -1.569 -1.122 -3.167 -1.404
C5 0.324 0.349 -0.971 0.790 2.092 -1.193
C6 -0.178 -0.798 -1.712 1.015 1.864 -1.220
C7 -0.835 -1.795 -1.133 -1.244 -3.091 -3.257
C8 -1.218 -1.937 0.216 0.890 1.575 0.644
C9 -1.885 -2.975 0.637 -1.550 -3.954 0.733
N10 -2.209 -3.152 2.085 -1.597 -1.057 1.027
O11 -2.904 -4.203 2.407 2.148 2.878 -1.164
O12 -1.873 -2.272 2.900 -0.347 -1.364 -1.338
H13 2.972 2.514 1.358 0.547 -0.150 0.774
H14 1.559 2.830 2.566 -0.352 0.027 1.382
H15 0.126 2.865 0.710 -1.696 0.399 -0.022
H16 2.590 2.563 -0.998 -0.096 0.207 -0.104
H17 1.157 3.519 -1.415 0.184 -0.109 -0.251
H18 1.126 1.334 -2.685 -0.212 0.313 1.373
H19 0.143 0.433 0.084 -0.004 -0.224 0.338
H20 -0.023 -0.755 -2.838 -0.166 -0.329 1.642
H21 -1.171 -2.657 -1.891 0.615 1.811 1.931
H22 -0.943 -1.168 0.935 -0.107 -0.169 -0.049
H23 -2.174 -3.907 0.008 0.424 1.930 1.347